# Bond strengths (calculated, isolated molecules, 298.15 K, ±2 kJ/mol)

## C=Cc1ccc(C#N)cc1

bond,radicals formed,bond dissociation enthalpy (kJ/mol)
C-C,[CH]=C + N#Cc1cc[c]cc1,487
C-C,C=Cc1cc[c]cc1 + [C]#N,562
C-H,[CH]=Cc1ccc(C#N)cc1 + [H],464
C-H,C=[C]c1ccc(C#N)cc1 + [H],428
C-H,C=Cc1[c]cc(C#N)cc1 + [H],475
C-H,C=Cc1c[c]c(C#N)cc1 + [H],479

## C=Cc1ccc(C(F)(F)F)cc1

bond,radicals formed,bond dissociation enthalpy (kJ/mol)
C-C,[CH]=C + FC(F)(F)c1cc[c]cc1,486
C-C,C=Cc1cc[c]cc1 + F[C](F)F,464
C-F,C=Cc1ccc([C](F)F)cc1 + [F],492
C-H,[CH]=Cc1ccc(C(F)(F)F)cc1 + [H],464
C-H,C=[C]c1ccc(C(F)(F)F)cc1 + [H],431
C-H,C=Cc1[c]cc(C(F)(F)F)cc1 + [H],471
C-H,C=Cc1c[c]c(C(F)(F)F)cc1 + [H],478